Computed bond strengths (isolated molecules, 298.15 K, machine-learned potential, ±0.5 kcal/mol)

CNc1c(C=O)ccc(C(F)F)c1F:

bond	radicals formed	bond dissociation enthalpy (kcal/mol)
C-N	methyl radical, [CH3] + [NH]c1c(C=O)ccc(C(F)F)c1F	75.7
C-N	C[NH] + O=Cc1[c]c(F)c(C(F)F)cc1	106.3
C-C	CNc1[c]ccc(C(F)F)c1F + formyl radical, [CH]=O	100.2
C-C	CNc1c(F)[c]ccc1C=O + F[CH]F	106.1
C-F	CNc1c(C=O)ccc([CH]F)c1F + fluorine atom, [F]	106.2
C-F	CNc1[c]c(C(F)F)ccc1C=O + fluorine atom, [F]	121.2
C-H	[CH2]Nc1c(C=O)ccc(C(F)F)c1F + hydrogen atom, [H]	90.9
N-H	C[N]c1c(C=O)ccc(C(F)F)c1F + hydrogen atom, [H]	94.8
C-H	CNc1c([C]=O)ccc(C(F)F)c1F + hydrogen atom, [H]	92.2
C-H	CNc1c(C=O)[c]cc(C(F)F)c1F + hydrogen atom, [H]	113.9
C-H	CNc1c(C=O)c[c]c(C(F)F)c1F + hydrogen atom, [H]	115.9
C-H	CNc1c(C=O)ccc([C](F)F)c1F + hydrogen atom, [H]	94.5

CCC=CO:

bond	radicals formed	bond dissociation enthalpy (kcal/mol)
C-C	methyl radical, [CH3] + [CH2]C=CO	73.0
C-C	ethyl radical, [CH2]C + [CH]=CO	100.9
C-O	[CH]=CCC + hydroxyl radical, [OH]	109.1
C-H	[CH2]CC=CO + hydrogen atom, [H]	100.7
C-H	C[CH]C=CO + hydrogen atom, [H]	84.6
C-H	CC[C]=CO + hydrogen atom, [H]	109.9
C-H	CCC=[C]O + hydrogen atom, [H]	109.3
O-H	CCC=C[O] + hydrogen atom, [H]	81.7

CS(=O)(=O)N1CCC(CO)CC1:

bond	radicals formed	bond dissociation enthalpy (kcal/mol)
C-S	methyl radical, [CH3] + O=[S](=O)N1CCC(CO)CC1	73.5
N-S	C[S](=O)=O + OCC1CC[N]CC1	73.1
C-C	CS(=O)(=O)N1CC[CH]CC1 + [CH2]O	86.5
C-O	[CH2]C1CCN(S(C)(=O)=O)CC1 + hydroxyl radical, [OH]	94.8
C-H	[CH2]S(=O)(=O)N1CCC(CO)CC1 + hydrogen atom, [H]	103.4
C-H	CS(=O)(=O)N1[CH]CC(CO)CC1 + hydrogen atom, [H]	94.5
C-H	CS(=O)(=O)N1C[CH]C(CO)CC1 + hydrogen atom, [H]	101.0
C-H	CS(=O)(=O)N1CC[C](CO)CC1 + hydrogen atom, [H]	98.7
C-H	CS(=O)(=O)N1CCC([CH]O)CC1 + hydrogen atom, [H]	95.3
O-H	CS(=O)(=O)N1CCC(C[O])CC1 + hydrogen atom, [H]	105.1

N#CC(=O)C(=O)c1cccs1:

bond	radicals formed	bond dissociation enthalpy (kcal/mol)
C-C	[C]#N + O=[C]C(=O)c1cccs1	101.4
C-C	N#C[C]=O + O=[C]c1cccs1	73.2
C-C	N#CC(=O)[C]=O + [c]1cccs1	102.5
C-H	N#CC(=O)C(=O)c1[c]ccs1 + hydrogen atom, [H]	115.9
C-H	N#CC(=O)C(=O)c1c[c]cs1 + hydrogen atom, [H]	116.3
C-H	N#CC(=O)C(=O)c1cc[c]s1 + hydrogen atom, [H]	117.6

C#Cc1c[nH]c(C(F)(F)F)n1:

bond	radicals formed	bond dissociation enthalpy (kcal/mol)
C-C	[C]#C + FC(F)(F)c1n[c]c[nH]1	144.1
C-C	C#Cc1c[nH][c]n1 + F[C](F)F	111.7
C-F	C#Cc1c[nH]c([C](F)F)n1 + fluorine atom, [F]	126.7
C-H	[C]#Cc1c[nH]c(C(F)(F)F)n1 + hydrogen atom, [H]	130.7
C-H	C#Cc1[c][nH]c(C(F)(F)F)n1 + hydrogen atom, [H]	121.8
N-H	C#CC1=C[N]C(C(F)(F)F)=N1 + hydrogen atom, [H]	95.3

CC(C)C1NC1C#N:

bond	radicals formed	bond dissociation enthalpy (kcal/mol)
C-C	methyl radical, [CH3] + C[CH]C1NC1C#N	87.1
C-C	isopropyl radical, C[CH]C + N#CC1[CH]N1	96.5
C-C	CC(C)C1[CH]N1 + [C]#N	125.0
C-H	[CH2]C(C)C1NC1C#N + hydrogen atom, [H]	102.1
C-H	C[C](C)C1NC1C#N + hydrogen atom, [H]	95.5
C-H	CC(C)[C]1NC1C#N + hydrogen atom, [H]	103.7
N-H	CC(C)C1[N]C1C#N + hydrogen atom, [H]	96.4
C-H	CC(C)C1N[C]1C#N + hydrogen atom, [H]	100.3